# Computed heats of reaction (isolated molecules, 298.15 K, machine-learned potential, ±2 kJ/mol)

{"reaction": "CCCN=CCF + [H][H] ⇌ CCCNCCF", "reaction_enthalpy_kj_per_mol": -91.4, "gibbs_energy_of_reaction_kj_per_mol": -54.5}